Bonds broken and formed (computed, gas phase, 298.15 K, bond dissociation enthalpies in kcal/mol, machine-learned potential, ±0.5 kcal/mol)

CN=C(C)CC1CCC1 + [H][H] -> CC(=N)CC1CCC1 + C; broken N-C in CN=C(C)CC1CCC1 71.9, H-H in [H][H] 104.1; formed N-H in CC(=N)CC1CCC1 89.8, C-H in C 104.7; ΔH 176.0 - 194.5 = -18.5 kcal/mol